## Computed bonds broken and formed (isolated molecules, 298.15 K, bond dissociation enthalpies in kJ/mol, machine-learned potential, ±2 kJ/mol)

CCCOCNC(C)=O + hydrogen peroxide, OO -> CCCOO + CC(=O)NCO
Broken: O-C in CCCOCNC(C)=O 340, O-O in hydrogen peroxide, OO 210
Formed: O-O in CCCOO 184, C-O in CC(=O)NCO 389
ΔH = 550 - 573 = -23 kJ/mol